# Bond dissociation enthalpies, computed (gas phase, 298.15 K, from a machine-learned potential, ±3 kJ/mol)

## CC(C)(C)c1ccc2c(S)c[nH]c2c1

{"bond": "S-H", "radicals_formed": "CC(C)(C)c1ccc2c([S])c[nH]c2c1 + hydrogen atom, [H]", "bond_dissociation_enthalpy_kj_per_mol": 312}
{"bond": "C-C", "radicals_formed": "methyl radical, [CH3] + C[C](C)c1ccc2c(S)c[nH]c2c1", "bond_dissociation_enthalpy_kj_per_mol": 316}
{"bond": "N-H", "radicals_formed": "CC(C)(C)c1ccc2c(c1)[N]C=C2S + hydrogen atom, [H]", "bond_dissociation_enthalpy_kj_per_mol": 362}
{"bond": "C-S", "radicals_formed": "CC(C)(C)c1ccc2[c]c[nH]c2c1 + sulfanyl radical, [SH]", "bond_dissociation_enthalpy_kj_per_mol": 399}
{"bond": "C-C", "radicals_formed": "tert-butyl radical, C[C](C)C + Sc1c[nH]c2c[c]ccc12", "bond_dissociation_enthalpy_kj_per_mol": 412}
{"bond": "C-H", "radicals_formed": "[CH2]C(C)(C)c1ccc2c(S)c[nH]c2c1 + hydrogen atom, [H]", "bond_dissociation_enthalpy_kj_per_mol": 428}
{"bond": "C-H", "radicals_formed": "CC(C)(C)c1[c]cc2c(S)c[nH]c2c1 + hydrogen atom, [H]", "bond_dissociation_enthalpy_kj_per_mol": 467}
{"bond": "C-H", "radicals_formed": "CC(C)(C)c1[c]c2[nH]cc(S)c2cc1 + hydrogen atom, [H]", "bond_dissociation_enthalpy_kj_per_mol": 470}
{"bond": "C-H", "radicals_formed": "CC(C)(C)c1c[c]c2c(S)c[nH]c2c1 + hydrogen atom, [H]", "bond_dissociation_enthalpy_kj_per_mol": 475}
{"bond": "C-H", "radicals_formed": "CC(C)(C)c1ccc2c(S)[c][nH]c2c1 + hydrogen atom, [H]", "bond_dissociation_enthalpy_kj_per_mol": 495}

## Nc1ccc(C=C=CCc2ccc(Cl)cc2)cc1

{"bond": "C-C", "radicals_formed": "[CH]=C=Cc1ccc(N)cc1 + [CH2]c1ccc(Cl)cc1", "bond_dissociation_enthalpy_kj_per_mol": 254}
{"bond": "C-H", "radicals_formed": "Nc1ccc(C=C=C[CH]c2ccc(Cl)cc2)cc1 + hydrogen atom, [H]", "bond_dissociation_enthalpy_kj_per_mol": 334}
{"bond": "C-H", "radicals_formed": "Nc1ccc(C=C=[C]Cc2ccc(Cl)cc2)cc1 + hydrogen atom, [H]", "bond_dissociation_enthalpy_kj_per_mol": 342}
{"bond": "C-H", "radicals_formed": "Nc1ccc([C]=C=CCc2ccc(Cl)cc2)cc1 + hydrogen atom, [H]", "bond_dissociation_enthalpy_kj_per_mol": 359}
{"bond": "N-H", "radicals_formed": "[NH]c1ccc(C=C=CCc2ccc(Cl)cc2)cc1 + hydrogen atom, [H]", "bond_dissociation_enthalpy_kj_per_mol": 372}
{"bond": "C-C", "radicals_formed": "[CH2]C=C=Cc1ccc(N)cc1 + Clc1cc[c]cc1", "bond_dissociation_enthalpy_kj_per_mol": 383}
{"bond": "C-Cl", "radicals_formed": "Nc1ccc(C=C=CCc2cc[c]cc2)cc1 + chlorine atom, [Cl]", "bond_dissociation_enthalpy_kj_per_mol": 407}
{"bond": "C-C", "radicals_formed": "Nc1cc[c]cc1 + [CH]=C=CCc1ccc(Cl)cc1", "bond_dissociation_enthalpy_kj_per_mol": 407}
{"bond": "C-N", "radicals_formed": "amino radical, [NH2] + Clc1ccc(CC=C=Cc2cc[c]cc2)cc1", "bond_dissociation_enthalpy_kj_per_mol": 437}
{"bond": "C-H", "radicals_formed": "Nc1ccc(C=C=CCc2[c]cc(Cl)cc2)cc1 + hydrogen atom, [H]", "bond_dissociation_enthalpy_kj_per_mol": 472}
{"bond": "C-H", "radicals_formed": "Nc1c[c]c(C=C=CCc2ccc(Cl)cc2)cc1 + hydrogen atom, [H]", "bond_dissociation_enthalpy_kj_per_mol": 472}
{"bond": "C-H", "radicals_formed": "Nc1[c]cc(C=C=CCc2ccc(Cl)cc2)cc1 + hydrogen atom, [H]", "bond_dissociation_enthalpy_kj_per_mol": 473}
{"bond": "C-H", "radicals_formed": "Nc1ccc(C=C=CCc2c[c]c(Cl)cc2)cc1 + hydrogen atom, [H]", "bond_dissociation_enthalpy_kj_per_mol": 478}

## NC(=O)ON=Cc1cccc2ncnnc12

{"bond": "N-O", "radicals_formed": "NC([O])=O + [N]=Cc1cccc2ncnnc12", "bond_dissociation_enthalpy_kj_per_mol": 218}
{"bond": "C-O", "radicals_formed": "N[C]=O + [O]N=Cc1cccc2ncnnc12", "bond_dissociation_enthalpy_kj_per_mol": 295}
{"bond": "C-N", "radicals_formed": "amino radical, [NH2] + O=[C]ON=Cc1cccc2ncnnc12", "bond_dissociation_enthalpy_kj_per_mol": 430}
{"bond": "C-H", "radicals_formed": "NC(=O)ON=[C]c1cccc2ncnnc12 + hydrogen atom, [H]", "bond_dissociation_enthalpy_kj_per_mol": 442}
{"bond": "C-H", "radicals_formed": "NC(=O)ON=Cc1cccc2n[c]nnc12 + hydrogen atom, [H]", "bond_dissociation_enthalpy_kj_per_mol": 463}
{"bond": "C-H", "radicals_formed": "NC(=O)ON=Cc1[c]ccc2ncnnc12 + hydrogen atom, [H]", "bond_dissociation_enthalpy_kj_per_mol": 473}
{"bond": "C-H", "radicals_formed": "NC(=O)ON=Cc1c[c]cc2ncnnc12 + hydrogen atom, [H]", "bond_dissociation_enthalpy_kj_per_mol": 473}
{"bond": "N-H", "radicals_formed": "[NH]C(=O)ON=Cc1cccc2ncnnc12 + hydrogen atom, [H]", "bond_dissociation_enthalpy_kj_per_mol": 474}
{"bond": "C-C", "radicals_formed": "[CH]=NOC(N)=O + [c]1cccc2ncnnc12", "bond_dissociation_enthalpy_kj_per_mol": 481}
{"bond": "C-H", "radicals_formed": "NC(=O)ON=Cc1cc[c]c2ncnnc12 + hydrogen atom, [H]", "bond_dissociation_enthalpy_kj_per_mol": 483}

## CCc1cccc2ccc(C(C)(C)C)cc12

{"bond": "C-C", "radicals_formed": "CCc1cccc2ccc([C](C)C)cc12 + methyl radical, [CH3]", "bond_dissociation_enthalpy_kj_per_mol": 316}
{"bond": "C-C", "radicals_formed": "methyl radical, [CH3] + [CH2]c1cccc2ccc(C(C)(C)C)cc12", "bond_dissociation_enthalpy_kj_per_mol": 319}
{"bond": "C-H", "radicals_formed": "C[CH]c1cccc2ccc(C(C)(C)C)cc12 + hydrogen atom, [H]", "bond_dissociation_enthalpy_kj_per_mol": 363}
{"bond": "C-C", "radicals_formed": "CCc1cccc2cc[c]cc12 + tert-butyl radical, C[C](C)C", "bond_dissociation_enthalpy_kj_per_mol": 414}
{"bond": "C-H", "radicals_formed": "[CH2]Cc1cccc2ccc(C(C)(C)C)cc12 + hydrogen atom, [H]", "bond_dissociation_enthalpy_kj_per_mol": 427}
{"bond": "C-C", "radicals_formed": "ethyl radical, [CH2]C + CC(C)(C)c1ccc2ccc[c]c2c1", "bond_dissociation_enthalpy_kj_per_mol": 427}
{"bond": "C-H", "radicals_formed": "[CH2]C(C)(C)c1ccc2cccc(CC)c2c1 + hydrogen atom, [H]", "bond_dissociation_enthalpy_kj_per_mol": 428}
{"bond": "C-H", "radicals_formed": "CCc1cccc2ccc(C(C)(C)C)[c]c12 + hydrogen atom, [H]", "bond_dissociation_enthalpy_kj_per_mol": 462}
{"bond": "C-H", "radicals_formed": "CCc1cccc2c[c]c(C(C)(C)C)cc12 + hydrogen atom, [H]", "bond_dissociation_enthalpy_kj_per_mol": 466}
{"bond": "C-H", "radicals_formed": "CCc1[c]ccc2ccc(C(C)(C)C)cc12 + hydrogen atom, [H]", "bond_dissociation_enthalpy_kj_per_mol": 470}
{"bond": "C-H", "radicals_formed": "CCc1c[c]cc2ccc(C(C)(C)C)cc12 + hydrogen atom, [H]", "bond_dissociation_enthalpy_kj_per_mol": 471}
{"bond": "C-H", "radicals_formed": "CCc1cccc2[c]cc(C(C)(C)C)cc12 + hydrogen atom, [H]", "bond_dissociation_enthalpy_kj_per_mol": 471}
{"bond": "C-H", "radicals_formed": "CCc1cc[c]c2ccc(C(C)(C)C)cc12 + hydrogen atom, [H]", "bond_dissociation_enthalpy_kj_per_mol": 473}

## COC(=O)OCC(N)=O

{"bond": "C-O", "radicals_formed": "COC([O])=O + [CH2]C(N)=O", "bond_dissociation_enthalpy_kj_per_mol": 358}
{"bond": "C-C", "radicals_formed": "[CH2]OC(=O)OC + N[C]=O", "bond_dissociation_enthalpy_kj_per_mol": 362}
{"bond": "C-O", "radicals_formed": "methyl radical, [CH3] + NC(=O)COC([O])=O", "bond_dissociation_enthalpy_kj_per_mol": 373}
{"bond": "C-H", "radicals_formed": "COC(=O)O[CH]C(N)=O + hydrogen atom, [H]", "bond_dissociation_enthalpy_kj_per_mol": 390}
{"bond": "C-O", "radicals_formed": "CO[C]=O + NC(=O)C[O]", "bond_dissociation_enthalpy_kj_per_mol": 421}
{"bond": "C-N", "radicals_formed": "COC(=O)OC[C]=O + amino radical, [NH2]", "bond_dissociation_enthalpy_kj_per_mol": 421}
{"bond": "C-H", "radicals_formed": "[CH2]OC(=O)OCC(N)=O + hydrogen atom, [H]", "bond_dissociation_enthalpy_kj_per_mol": 422}
{"bond": "C-O", "radicals_formed": "methoxy radical, C[O] + NC(=O)CO[C]=O", "bond_dissociation_enthalpy_kj_per_mol": 433}
{"bond": "N-H", "radicals_formed": "COC(=O)OCC([NH])=O + hydrogen atom, [H]", "bond_dissociation_enthalpy_kj_per_mol": 477}

## Cn1cc(NS(=O)(=O)c2ccncn2)cn1

{"bond": "N-S", "radicals_formed": "Cn1cc([NH])cn1 + O=[S](=O)c1ccncn1", "bond_dissociation_enthalpy_kj_per_mol": 266}
{"bond": "C-S", "radicals_formed": "Cn1cc(N[S](=O)=O)cn1 + [c]1ccncn1", "bond_dissociation_enthalpy_kj_per_mol": 321}
{"bond": "N-H", "radicals_formed": "Cn1cc([N]S(=O)(=O)c2ccncn2)cn1 + hydrogen atom, [H]", "bond_dissociation_enthalpy_kj_per_mol": 364}
{"bond": "C-N", "radicals_formed": "methyl radical, [CH3] + O=S(=O)(NC1=C[N]N=C1)c1ccncn1", "bond_dissociation_enthalpy_kj_per_mol": 372}
{"bond": "C-H", "radicals_formed": "[CH2]n1cc(NS(=O)(=O)c2ccncn2)cn1 + hydrogen atom, [H]", "bond_dissociation_enthalpy_kj_per_mol": 396}
{"bond": "C-H", "radicals_formed": "Cn1cc(NS(=O)(=O)c2c[c]ncn2)cn1 + hydrogen atom, [H]", "bond_dissociation_enthalpy_kj_per_mol": 449}
{"bond": "C-H", "radicals_formed": "Cn1cc(NS(=O)(=O)c2ccn[c]n2)cn1 + hydrogen atom, [H]", "bond_dissociation_enthalpy_kj_per_mol": 459}
{"bond": "C-N", "radicals_formed": "Cn1c[c]cn1 + [NH]S(=O)(=O)c1ccncn1", "bond_dissociation_enthalpy_kj_per_mol": 469}
{"bond": "C-H", "radicals_formed": "Cn1cc(NS(=O)(=O)c2[c]cncn2)cn1 + hydrogen atom, [H]", "bond_dissociation_enthalpy_kj_per_mol": 488}
{"bond": "C-H", "radicals_formed": "Cn1cc(NS(=O)(=O)c2ccncn2)[c]n1 + hydrogen atom, [H]", "bond_dissociation_enthalpy_kj_per_mol": 495}
{"bond": "C-H", "radicals_formed": "Cn1[c]c(NS(=O)(=O)c2ccncn2)cn1 + hydrogen atom, [H]", "bond_dissociation_enthalpy_kj_per_mol": 507}

## OCC1CCN(c2ccccc2)CC1

{"bond": "C-C", "radicals_formed": "[CH2]O + [CH]1CCN(c2ccccc2)CC1", "bond_dissociation_enthalpy_kj_per_mol": 341}
{"bond": "C-H", "radicals_formed": "OCC1C[CH]N(c2ccccc2)CC1 + hydrogen atom, [H]", "bond_dissociation_enthalpy_kj_per_mol": 372}
{"bond": "C-O", "radicals_formed": "hydroxyl radical, [OH] + [CH2]C1CCN(c2ccccc2)CC1", "bond_dissociation_enthalpy_kj_per_mol": 374}
{"bond": "C-H", "radicals_formed": "O[CH]C1CCN(c2ccccc2)CC1 + hydrogen atom, [H]", "bond_dissociation_enthalpy_kj_per_mol": 378}
{"bond": "C-N", "radicals_formed": "OCC1CC[N]CC1 + phenyl radical, [c]1ccccc1", "bond_dissociation_enthalpy_kj_per_mol": 380}
{"bond": "C-H", "radicals_formed": "OC[C]1CCN(c2ccccc2)CC1 + hydrogen atom, [H]", "bond_dissociation_enthalpy_kj_per_mol": 392}
{"bond": "C-H", "radicals_formed": "OCC1[CH]CN(c2ccccc2)CC1 + hydrogen atom, [H]", "bond_dissociation_enthalpy_kj_per_mol": 408}
{"bond": "O-H", "radicals_formed": "[O]CC1CCN(c2ccccc2)CC1 + hydrogen atom, [H]", "bond_dissociation_enthalpy_kj_per_mol": 418}
{"bond": "C-H", "radicals_formed": "OCC1CCN(c2[c]cccc2)CC1 + hydrogen atom, [H]", "bond_dissociation_enthalpy_kj_per_mol": 446}
{"bond": "C-H", "radicals_formed": "OCC1CCN(c2c[c]ccc2)CC1 + hydrogen atom, [H]", "bond_dissociation_enthalpy_kj_per_mol": 449}
{"bond": "C-H", "radicals_formed": "OCC1CCN(c2cc[c]cc2)CC1 + hydrogen atom, [H]", "bond_dissociation_enthalpy_kj_per_mol": 454}